Distorted molecules, computed positions (Å) and forces (kcal/mol/Å, ±0.2). Atoms in the order of the SMILES, hydrogens last

## OB(O)/C(=C\CF)C1CC1

Energy above the relaxed shape: 210.2 kcal/mol

O1: at (0.213, 0.526, -2.402); force (62.4, -36.6, -93.5)
B2: at (0.624, -0.471, -1.639); force (-217.1, 210.7, 144.1)
O3: at (1.389, -1.254, -2.009); force (239.5, -286.7, -73.9)
C4: at (0.031, -0.418, -0.175); force (-127.6, 101.0, -204.2)
C5: at (0.627, -0.661, 0.833); force (179.0, -75.0, 324.5)
C6: at (2.274, -1.248, 0.943); force (-255.2, -19.3, -283.7)
F7: at (2.079, -2.550, 0.382); force (22.4, 0.0, 10.2)
C8: at (-1.239, 0.443, -0.191); force (-118.1, -142.1, 61.1)
C9: at (-1.449, 1.883, 0.073); force (-217.2, -179.7, 63.6)
C10: at (-1.891, 0.822, 1.205); force (295.2, 60.4, -31.8)
H11: at (-0.333, 1.173, -2.147); force (-67.6, 71.9, 39.6)
H12: at (1.554, -1.994, -1.321); force (-1.5, 36.9, -41.2)
H13: at (0.255, -0.595, 2.013); force (12.1, 6.6, -76.1)
H14: at (2.584, -1.283, 1.765); force (110.0, -13.3, 279.5)
H15: at (2.667, -0.692, 0.202); force (54.8, 40.6, -42.6)
H16: at (-2.173, -0.261, -0.540); force (52.9, 49.8, -9.4)
H17: at (-0.622, 2.162, -0.007); force (278.0, 139.3, -3.4)
H18: at (-2.215, 2.147, -0.490); force (-68.7, 53.0, -53.8)
H19: at (-2.723, 0.963, 1.589); force (-192.0, 10.0, 52.5)
H20: at (-1.109, 1.077, 2.155); force (-41.4, -27.7, -61.3)

## CC(=O)CC[C@@](N)(C#N)C(F)F

Energy above the relaxed shape: 71.6 kcal/mol

C1: at (1.818, -2.372, -1.026); force (-0.4, 0.3, 1.2)
C2: at (1.567, -0.916, -0.757); force (0.3, 0.4, -1.2)
O3: at (1.747, -0.062, -1.599); force (-0.2, -0.3, 0.4)
C4: at (1.100, -0.569, 0.643); force (-0.3, -1.2, 0.2)
C5: at (0.422, 0.786, 0.742); force (16.3, 5.6, -1.5)
C6: at (-1.053, 0.730, 0.322); force (128.8, 141.6, -172.1)
N7: at (-1.183, 0.086, -0.974); force (6.4, 0.4, -19.0)
C8: at (-1.698, 0.056, 1.147); force (-303.3, -317.3, 386.6)
N9: at (-2.429, -0.694, 2.056); force (150.0, 154.8, -186.7)
C10: at (-1.654, 2.144, 0.326); force (3.7, 16.6, -5.2)
F11: at (-1.000, 2.904, -0.584); force (-0.6, 1.2, 0.3)
F12: at (-1.493, 2.728, 1.536); force (0.3, -0.9, -2.1)
H13: at (2.348, -2.499, -1.963); force (0.5, 0.1, -0.8)
H14: at (0.854, -2.881, -1.078); force (-0.2, 0.0, 0.0)
H15: at (2.377, -2.824, -0.206); force (0.1, -0.1, -0.1)
H16: at (0.463, -1.370, 1.022); force (-0.1, 0.3, 0.2)
H17: at (1.998, -0.577, 1.268); force (-0.5, 0.4, 0.0)
H18: at (0.473, 1.170, 1.758); force (-1.0, -0.3, -0.1)
H19: at (0.931, 1.492, 0.086); force (0.5, 0.3, -0.4)
H20: at (-0.607, 0.566, -1.656); force (-0.2, 0.4, -1.3)
H21: at (-2.143, 0.081, -1.292); force (-0.5, -0.4, 1.3)
H22: at (-2.716, 2.145, 0.078); force (0.6, -1.8, 0.2)

## COC(=O)N(Oc1ccccc1)C(=O)O

Energy above the relaxed shape: 155.8 kcal/mol

C1: at (-1.430, -3.130, 0.530); force (-109.8, 20.3, -7.8)
O2: at (-0.688, -2.001, 0.550); force (81.8, 107.6, 23.1)
C3: at (-0.877, -1.030, 1.570); force (-52.2, -148.8, -48.5)
O4: at (-1.735, -1.199, 2.373); force (-41.3, -3.4, 31.4)
N5: at (-0.053, -0.052, 1.563); force (133.4, 98.3, -30.0)
O6: at (1.122, -0.191, 0.785); force (-19.6, 25.2, -45.1)
C7: at (0.982, 0.532, -0.496); force (-18.4, -3.6, 21.3)
C8: at (2.057, 0.485, -1.390); force (33.2, -137.6, 239.8)
C9: at (2.017, 1.077, -2.475); force (-83.3, 124.1, -196.5)
C10: at (0.911, 1.785, -3.018); force (-57.3, -123.7, 363.6)
C11: at (-0.339, 1.918, -2.023); force (455.2, -268.0, 48.3)
C12: at (-0.184, 1.245, -0.821); force (-16.7, 2.0, 11.0)
C13: at (0.109, 1.053, 2.465); force (-161.0, -60.7, 86.3)
O14: at (0.854, 1.912, 2.560); force (69.1, 41.9, -25.0)
O15: at (-1.036, 1.000, 3.439); force (113.6, 92.6, -36.0)
H16: at (-1.094, -3.716, -0.321); force (-0.9, -2.9, 7.2)
H17: at (-2.529, -2.670, 0.320); force (42.9, -46.3, 8.5)
H18: at (-1.455, -3.621, 1.491); force (1.8, -11.0, 1.6)
H19: at (2.955, -0.153, -1.033); force (-34.4, 28.6, -17.9)
H20: at (2.746, 0.994, -3.154); force (72.3, -9.1, -49.4)
H21: at (0.784, 2.180, -3.798); force (-21.4, 125.8, -261.1)
H22: at (-0.981, 2.393, -2.253); force (-342.6, 243.0, -115.6)
H23: at (-1.054, 1.305, -0.157); force (13.5, -4.7, 1.5)
H24: at (-1.431, 0.218, 3.247); force (-58.0, -89.7, -11.1)